# Reaction enthalpies from bond strengths, computed (gas phase, 298.15 K, bond dissociation enthalpies in kcal/mol, ±0.5 kcal/mol)

O=C(O)CCC(F)(F)F + methane (C) → CC(CC(=O)O)C(F)(F)F + hydrogen ([H][H])
Broken: C-H in O=C(O)CCC(F)(F)F 102.7, C-H in methane (C) 104.7
Formed: C-C in CC(CC(=O)O)C(F)(F)F 92.2, H-H in hydrogen ([H][H]) 104.1
ΔH = 207.4 - 196.3 = 11.1 kcal/mol

O=C(O)CCc1ccc([N+](=O)[O-])cc1 + hydrogen ([H][H]) → acetic acid (CC(=O)O) + Cc1ccc([N+](=O)[O-])cc1
Broken: C-C in O=C(O)CCc1ccc([N+](=O)[O-])cc1 73.8, H-H in hydrogen ([H][H]) 104.1
Formed: C-H in acetic acid (CC(=O)O) 98.6, C-H in Cc1ccc([N+](=O)[O-])cc1 89.3
ΔH = 177.9 - 187.9 = -10.0 kcal/mol